**Molecules in contact (computed, gas phase, best geometry found, against the relaxed molecules far apart, from a machine-learned potential, ±0.4 kJ/mol)**

| pair | energy gained on contact (kJ/mol) | closest contact |
| --- | --- | --- |
| CBr (bromomethane) with N#N (nitrogen) | 4.2 | H···N 2.78 Å |
| C=CC (propene) with N (ammonia) | 9.1 | H···H 2.66 Å |
| NS(=O)(=O)CO with C=C (ethylene) | 16.9 | H···C 2.37 Å |
| C=CCC(C)=N with Clc1ccccc1 (chlorobenzene) | 18.8 | H···H 2.93 Å |
| O=C(O)CBS with C1CO1 (ethylene oxide) | 30.2 | H···O 1.78 Å |
| CC/C(C)=N/C with c1cc[nH]c1 (pyrrole) | 37.4 | N···H 1.95 Å |
| C=O (formaldehyde) with CC(=O)O (acetic acid) | 38.7 | O···H 1.79 Å |
| CC(=O)P(C)C with O=c1cc[nH]c(=O)[nH]1 (uracil) | 51.6 | O···H 1.91 Å |

7
CBr and N#N, energy gained on contact 4.2 kJ/mol
C -0.1169 -1.1815 -0.2081
Br -1.2202 -0.0317 -1.3064
H 0.5048 -0.5461 0.4097
H 0.4813 -1.7926 -0.8715
H -0.7777 -1.7902 0.3955
N 0.7135 2.1700 0.9569
N 0.4152 3.1720 0.6239

13
C=CC and N, energy gained on contact 9.1 kJ/mol
C -0.2897 -1.5791 -0.7617
C -0.1455 -1.0958 0.4721
C -1.0731 -0.1165 1.1148
H -1.1257 -1.2848 -1.3833
H 0.4147 -2.2848 -1.1771
H 0.7047 -1.4184 1.0630
H -1.4933 -0.5266 2.0335
H -0.5398 0.7975 1.3768
H -1.8939 0.1399 0.4468
N 1.3257 1.8995 -0.5195
H 1.0529 0.9514 -0.7463
H 0.7754 2.5112 -1.1073
H 2.2876 2.0065 -0.8119

17
NS(=O)(=O)CO and C=C, energy gained on contact 16.9 kJ/mol
N -0.6829 -1.6928 2.1781
S 0.3651 -0.5059 1.7658
O -0.3841 0.6759 1.4651
O 1.4196 -0.5062 2.7299
C 1.0618 -1.0852 0.2220
O 0.1014 -1.1973 -0.7745
H -0.4651 -2.0810 3.0832
H -1.6465 -1.4159 2.0720
H 1.8567 -0.3704 -0.0051
H 1.4909 -2.0639 0.4182
H -0.1406 -0.3094 -1.0680
C -0.0536 1.6436 -2.4996
C -0.9374 1.8754 -1.5288
H -0.3497 1.2055 -3.4422
H 0.9919 1.8929 -2.3798
H -0.6442 2.3025 -0.5812
H -1.9834 1.6322 -1.6550